Calculated conformers (isolated molecules, atoms numbered as in the SMILES, hydrogens last, ±0.4 kJ/mol)

O=C(O)N([SiH3])C(=O)O:

conformer	shape	ΔE (kJ/mol)
1	O1-C2-O3-H9 0°; O1-C2-N4-Si5 -180°; C2-N4-C6-O7 -180°; N4-C6-O8-H13 0°; hydrogen bond O8-H···O1 1.67 Å	0.0
2	O1-C2-O3-H9 0°; O1-C2-N4-Si5 0°; C2-N4-C6-O7 180°; N4-C6-O8-H13 0°	24.9
3	O1-C2-O3-H9 -2°; O1-C2-N4-Si5 -14°; C2-N4-C6-O7 -176°; N4-C6-O8-H13 -178°	29.8
4	O1-C2-O3-H9 -2°; O1-C2-N4-Si5 170°; C2-N4-C6-O7 16°; N4-C6-O8-H13 -179°	37.0

O=C(O)N([SiH3])[C@H]1CO1:

conformer	shape	ΔE (kJ/mol)
1	O1-C2-O3-H9 1°; O1-C2-N4-Si5 -178°; C2-N4-C6-C7 59°	0.0
2	O1-C2-O3-H9 -1°; O1-C2-N4-Si5 172°; C2-N4-C6-C7 -151°	3.6
3	O1-C2-O3-H9 -164°; O1-C2-N4-Si5 2°; C2-N4-C6-C7 -124°; hydrogen bond O3-H···O8 1.90 Å	11.2
4	O1-C2-O3-H9 -180°; O1-C2-N4-Si5 3°; C2-N4-C6-C7 59°	25.3

O=C(O)N([SiH3])[N+](=O)[O-]:

conformer	shape	ΔE (kJ/mol)
1	O1-C2-O3-H9 180°; O1-C2-N4-Si5 0°; C2-N4-N6-O7 0°; hydrogen bond O3-H···O7 1.66 Å	0.0
2	O1-C2-O3-H9 2°; O1-C2-N4-Si5 -156°; C2-N4-N6-O7 17°	14.0
3	O1-C2-O3-H9 2°; O1-C2-N4-Si5 18°; C2-N4-N6-O7 -171°	15.2

O=C(O)N([SiH3])c1ccccc1:

conformer	shape	ΔE (kJ/mol)
1	O1-C2-O3-H12 1°; O1-C2-N4-Si5 0°; C2-N4-C6-C7 120°	0.0
2	O1-C2-O3-H12 0°; O1-C2-N4-Si5 178°; C2-N4-C6-C7 56°	2.5
3	O1-C2-O3-H12 179°; O1-C2-N4-Si5 -1°; C2-N4-C6-C7 117°	12.1

O=C(O)N(c1ccc(C(F)(F)F)cc1)C(F)(F)F:

conformer	shape	ΔE (kJ/mol)
1	O1-C2-O3-H19 0°; O1-C2-N4-C5 -168°; C2-N4-C5-C6 -89°; C7-C8-C9-F10 51°; C2-N4-C15-F16 176°	0.0
2	O1-C2-O3-H19 -1°; O1-C2-N4-C5 -7°; C2-N4-C5-C6 -105°; C7-C8-C9-F10 -168°; C2-N4-C15-F16 -57°	0.4
3	O1-C2-O3-H19 179°; O1-C2-N4-C5 161°; C2-N4-C5-C6 105°; C7-C8-C9-F10 -69°; C2-N4-C15-F16 -176°	18.9
4	O1-C2-O3-H19 169°; O1-C2-N4-C5 5°; C2-N4-C5-C6 82°; C7-C8-C9-F10 -127°; C2-N4-C15-F16 -63°	19.8

O=C(O)N(c1ccc(C(F)(F)F)cc1)[C@H]1CO1:

conformer	shape	ΔE (kJ/mol)
1	O1-C2-O3-H18 0°; O1-C2-N4-C5 -177°; C2-N4-C5-C6 -79°; C7-C8-C9-F10 -118°; C2-N4-C15-C16 168°	0.0
2	O1-C2-O3-H18 -1°; O1-C2-N4-C5 -2°; C2-N4-C5-C6 -135°; C7-C8-C9-F10 -42°; C2-N4-C15-C16 -147°	5.1
3	O1-C2-O3-H18 0°; O1-C2-N4-C5 -170°; C2-N4-C5-C6 -130°; C7-C8-C9-F10 -63°; C2-N4-C15-C16 43°	5.6
4	O1-C2-O3-H18 0°; O1-C2-N4-C5 9°; C2-N4-C5-C6 144°; C7-C8-C9-F10 -24°; C2-N4-C15-C16 73°	7.3
5	O1-C2-O3-H18 -163°; O1-C2-N4-C5 5°; C2-N4-C5-C6 -139°; C7-C8-C9-F10 -95°; C2-N4-C15-C16 -133°; hydrogen bond O3-H···O17 1.89 Å	19.0